Geometry, calculated (gas phase, Å, at the energy minimum)

22
C7H7ClN2O4S
C 4.261 -0.528 -1.719
H 4.151 -1.500 -2.189
O 1.884 -0.245 -2.836
S -2.650 0.458 1.989
C -1.296 0.351 0.824
O -2.109 0.854 3.251
C -0.066 1.219 -0.970
Cl 0.239 2.379 -2.189
C -3.205 -1.206 2.104
H -4.017 -1.186 2.829
O 3.094 -0.228 -0.936
N 0.585 -0.777 0.196
H -2.383 -1.822 2.453
H 4.402 0.230 -2.484
H -3.566 -1.528 1.132
H -1.886 2.134 -0.239
C 0.790 0.131 -0.756
C -1.163 1.337 -0.146
H 5.084 -0.528 -1.016
C 1.974 -0.132 -1.642
O -3.654 1.254 1.348
N -0.470 -0.669 0.996
SMILES: COC(=O)c1nnc(S(C)(=O)=O)cc1Cl

17
C5H3FN4O4
C 0.212 1.080 -0.307
C 0.286 -0.932 1.288
C 0.187 0.654 -2.453
N 0.164 1.582 -1.505
O -0.611 -0.358 2.085
C 0.248 -0.307 -0.078
O 1.028 -1.824 1.585
H -1.389 -0.306 3.945
N 0.247 -0.651 -2.345
O 0.963 0.746 -4.612
N 0.266 -1.142 -1.104
O -0.765 1.965 -4.067
N 0.126 1.167 -3.837
H 0.336 -0.770 3.886
C -0.639 -0.886 3.423
F 0.250 1.920 0.697
H -0.907 -1.938 3.399
SMILES: COC(=O)c1nnc([N+](=O)[O-])nc1F